## Enthalpies of isomers of C8H16O (calculated, gas phase, 298.15 K, from a machine-learned potential, ±0.8 kJ/mol)

isomer: enthalpy above the lowest of these (kJ/mol)
COC/C=C(\C)C(C)C: 0.0
COC/C=C(/C)C(C)C: 1.0